**Calculated isomers (gas phase, 298.15 K)**

C5H8O4 (±0.8 kJ/mol):

isomer,enthalpy above the lowest of these (kJ/mol)
O=C1O[C@@H](CO)C[C@H]1O,0
O=C1O[C@@H](CO)C[C@@H]1O,3

C15H21F2N3O (±1.3 kJ/mol):

isomer,enthalpy above the lowest of these (kJ/mol)
CC(=O)[C@@H]1C[C@H](Cc2cnncn2)CCC[C@@H](C(F)F)C1,0
CC(=O)[C@@H]1C[C@@H](Cc2cnncn2)CCC[C@@H](C(F)F)C1,2
CC(=O)[C@@H]1C[C@@H](Cc2cnncn2)CCC[C@H](C(F)F)C1,2
CC(=O)[C@@H]1C[C@H](Cc2cnncn2)CCC[C@H](C(F)F)C1,9

C14H10N4O2 (±1.3 kJ/mol):

isomer,enthalpy above the lowest of these (kJ/mol)
O=C(O)c1nccc2[nH]nc(/C=N/c3ccccc3)c12,0
O=C(O)c1nccc2[nH]nc(/C=N\c3ccccc3)c12,11

C12H11NS (±1 kJ/mol):

isomer,enthalpy above the lowest of these (kJ/mol)
N/C=C\c1cccc(-c2cccs2)c1,0
N/C=C/c1cccc(-c2cccs2)c1,1

C13H18N2O6S (±4 kJ/mol):

isomer,enthalpy above the lowest of these (kJ/mol)
CCOc1cnc(S(C)(=O)=O)c([C@@H](C)CC(=O)O)c1C(N)=O,0
COC(=O)CSc1cc(N)c(N(C)C)c(OC(=O)OC)c1O,44
C=C[C@@H](C(=O)[C@@H]1COC[C@H]1[N+](=O)[O-])[C@H]1CN[C@@H](C(=O)OC)S1,379

C4H8N2OS (±0.8 kJ/mol):

isomer,enthalpy above the lowest of these (kJ/mol)
CSC/N=C/C(N)=O,0
CSC/N=C\C(N)=O,26